## Calculated electron affinities of radicals (isolated molecules, 298.15 K, from a machine-learned potential, ±0.5 kcal/mol)

radical: anion; electron affinity (kcal/mol)
COC(=O)[C]1CCCCC1C#N: COC(=O)[C-]1CCCCC1C#N; 47.3
COC(=O)C1CCCC[C]1C#N: COC(=O)C1CCCC[C-]1C#N; 37.2